**Tautomers, computed (isolated molecules, 298.15 K, ±2 kJ/mol)**

| tautomer A | tautomer B | ΔH (A to B) (kJ/mol) | ΔG (A to B) (kJ/mol) |
| --- | --- | --- | --- |
| O=C1C=NC=C(C(F)(F)F)C1 | Oc1cncc(C(F)(F)F)c1 | -85 | -81 |